**Computed reaction energies (isolated molecules, 298.15 K, ±0.9 kcal/mol)**

| reaction | type | ΔH (kcal/mol) | Gibbs energy of reaction (kcal/mol) |
| --- | --- | --- | --- |
| CC(=CC1CCC1)c1ccc(C(F)(F)F)cc1 + water, O ⇌ CC(c1ccc(C(F)(F)F)cc1)C(O)C1CCC1 | addition of water to the C=C bond | -8.6 | 3.2 |
| CC(=CC1CCC1)c1ccc(C(F)(F)F)cc1 + 1,3-butadiene, C=CC=C ⇌ CC1(c2ccc(C(F)(F)F)cc2)CC=CCC1C1CCC1 | Diels-Alder reaction with 1,3-butadiene | -35.8 | -19.3 |
| CC(=CC1CO1)S(C)=O + chlorine, ClCl ⇌ CC(=CC1(Cl)CO1)S(C)=O + hydrogen chloride, Cl | chlorination of a saturated carbon | -30.1 | -29.1 |
| CC(=CC1CO1)S(C)=O + hydrogen, [H][H] ⇌ CC(CC1CO1)S(C)=O | hydrogenation of the C=C bond | -28.7 | -19.7 |
| CC(=CC1CO1)c1ccc(C(F)(F)F)cc1 + chlorine, ClCl ⇌ FC(F)(F)c1ccc(C(=CC2CO2)CCl)cc1 + hydrogen chloride, Cl | chlorination of a saturated carbon | -26.8 | -26.2 |
| CC(=CC1CO1)c1ccc(C(F)(F)F)cc1 + hydrogen chloride, Cl ⇌ CC(Cl)(CC1CO1)c1ccc(C(F)(F)F)cc1 | addition of hydrogen chloride to the C=C bond | -12.8 | -1.1 |